**Geometry (calculated, gas phase, Å, at the energy minimum)**

CN(C)C1(Cc2ncccc2/C=N\O)CCCCC1, C15H23N3O

42
CN(C)C1(Cc2ncccc2/C=N\O)CCCCC1
C -1.718 1.293 -1.642
H 0.850 2.837 2.764
C 1.216 1.017 0.723
N -0.351 1.060 -1.194
H -3.294 -2.851 -1.465
H -1.291 0.680 2.957
H 2.455 0.992 2.472
C 0.261 -2.093 -1.385
H -1.751 1.207 -2.727
H -1.548 2.403 3.097
H 2.774 -3.399 1.151
H -0.409 -1.056 -3.224
C -1.132 1.755 1.091
H -0.766 -0.844 1.572
C 1.244 -2.978 -1.817
H 2.945 -4.157 -1.214
C -0.739 -1.639 -2.374
H -2.093 2.289 -1.370
H 0.280 2.196 -2.802
H 1.169 -0.194 2.511
H 1.879 0.352 0.166
C 2.177 -3.461 -0.913
C 0.270 -1.683 -0.043
H -2.398 0.548 -1.238
C 0.488 2.117 -1.735
H -1.668 -0.798 0.071
N -1.985 -1.918 -2.398
C 2.082 -3.034 0.402
C -0.932 1.649 2.603
H -0.912 2.782 0.779
N 1.164 -2.166 0.830
H 1.542 1.884 -1.621
H 1.511 2.041 0.485
H 0.294 3.105 -1.290
O -2.365 -2.690 -1.286
C -0.680 -0.656 0.504
C 0.530 1.815 2.994
H -2.180 1.570 0.854
C 1.404 0.832 2.226
C -0.234 0.810 0.268
H 1.261 -3.296 -2.852
H 0.652 1.679 4.070

Rotational constants (GHz): 0.523, 0.335, 0.263

CN(C)[C@@]1(Cl)[C@@H](C[C@@H](Cc2nnn[nH]2)C(=O)n2cccn2)C[C@H]1Br, C14H19BrClN7O

43
CN(C)[C@@]1(Cl)[C@@H](C[C@@H](Cc2nnn[nH]2)C(=O)n2cccn2)C[C@H]1Br
H -2.673 1.420 -0.340
H -4.241 -0.516 -2.227
H -0.680 2.175 -2.278
Br 2.291 1.364 3.114
C -3.226 -0.683 -2.546
N -2.232 -0.133 -1.871
C 2.175 -0.580 0.274
H 2.233 -1.337 -0.504
N -1.944 3.945 1.247
H 0.495 -0.467 3.947
H 1.632 1.496 0.503
C 2.699 -0.398 2.392
H -0.466 0.370 -0.201
C -1.051 2.771 -0.294
C -0.123 -1.107 3.326
Cl 2.068 -2.919 1.725
H -0.743 -2.744 1.443
C 1.554 -1.079 1.608
H 0.010 -2.151 3.628
H 2.370 1.071 -1.032
C -0.682 -1.714 1.080
H 4.199 -1.142 0.990
N -1.109 -0.537 -2.528
C -1.403 -1.330 -3.600
H 3.979 0.623 0.868
H -0.614 -1.724 -4.213
H 3.114 -0.959 3.218
H -0.315 -1.752 0.057
N -2.785 2.996 1.013
H 0.722 2.807 -1.424
N 0.209 -0.920 1.918
C 1.645 0.741 -0.283
C 3.487 -0.325 1.068
O 1.139 -0.550 -2.766
H -1.677 -1.271 1.086
H -1.164 -0.826 3.472
C 0.199 -0.158 -2.126
N -2.237 2.247 0.042
C -0.158 2.176 -1.320
H -3.348 -2.003 -4.353
C 0.263 0.736 -0.918
N -0.845 3.835 0.448
C -2.763 -1.449 -3.643

Rotational constants (GHz): 0.242, 0.150, 0.115

CN(C)[C@@]1(Cl)[C@@H](C[C@H](Cc2nnn[nH]2)C(=O)n2cccn2)C[C@@H]1Br, C14H19BrClN7O

43
CN(C)[C@@]1(Cl)[C@@H](C[C@H](Cc2nnn[nH]2)C(=O)n2cccn2)C[C@@H]1Br
H -4.000 2.433 -0.379
N -1.586 -2.895 -2.040
H -0.111 0.905 1.640
H 3.098 3.205 0.032
N -0.004 -4.085 -2.748
C -4.153 1.386 -0.564
C 0.833 -1.124 1.896
H 1.471 2.791 0.595
N -3.084 0.544 -0.683
C 0.651 0.217 -0.271
H 4.975 1.862 0.771
H 0.503 -1.980 1.311
C 2.090 0.632 1.827
C -0.604 -2.064 -2.416
H -5.355 -1.592 -1.103
Cl 1.811 1.330 3.524
N -1.192 -4.161 -2.253
C -0.727 -0.184 -0.778
N -3.471 -0.741 -0.914
H 1.372 -0.518 -0.635
H 0.189 -0.146 -2.751
H 4.689 0.313 1.573
C 2.528 2.771 0.852
H -1.568 -0.233 -2.802
H -2.473 -2.650 -1.623
H 4.489 1.822 2.481
H 2.838 -1.219 1.031
H -1.100 -1.035 -0.206
C 0.690 0.281 1.249
C -4.791 -0.690 -0.935
C -1.724 0.931 -0.587
C -5.275 0.623 -0.720
N 0.398 -2.787 -2.862
H 0.925 1.174 -0.713
C 4.357 1.346 1.503
Br 3.353 -1.639 3.394
O -1.457 2.087 -0.384
N 2.972 1.400 1.058
H 0.408 -1.162 2.895
H -6.298 0.950 -0.683
C -0.683 -0.589 -2.275
H 2.673 3.380 1.750
C 2.345 -0.885 1.941

Rotational constants (GHz): 0.252, 0.106, 0.089

CN(C)[C@@]1(Cl)[C@H](C[C@@H](Cc2nnn[nH]2)C(=O)n2cccn2)C[C@@H]1Br, C14H19BrClN7O

43
CN(C)[C@@]1(Cl)[C@H](C[C@@H](Cc2nnn[nH]2)C(=O)n2cccn2)C[C@@H]1Br
H 2.314 -5.534 0.477
H -0.991 0.091 -3.327
H 0.708 -1.660 -1.481
N 1.724 -2.505 1.657
H 0.236 -0.718 2.524
H -1.296 0.545 -0.732
N -1.286 2.936 3.951
C 1.890 -4.595 0.782
H 0.275 2.048 -4.305
C 0.600 -4.179 0.622
H -0.183 3.666 -3.756
C -0.207 -1.100 -1.674
O -1.673 -2.551 0.815
C 2.542 -3.514 1.433
C -0.398 -0.678 1.636
N 0.529 -2.920 1.155
N -1.737 2.416 1.878
C -0.612 -2.102 1.176
H -0.498 2.830 -0.278
H 0.489 1.154 0.963
H 1.458 3.053 -3.453
H -0.269 -4.635 0.186
C 0.380 0.137 0.583
C -1.642 1.288 2.548
C 0.013 3.202 -1.162
C -1.766 -0.084 1.994
H 1.057 3.426 -0.916
N -1.363 1.597 3.825
H 1.381 -0.280 0.502
H 3.570 -3.440 1.742
C 0.401 0.964 -1.948
N -0.091 2.241 -2.251
H -0.479 4.122 -1.469
Br 1.068 -0.800 -4.335
H -1.232 1.006 4.626
H -2.402 -0.039 1.114
N -1.510 3.413 2.777
H -2.269 -0.731 2.712
H -1.064 -1.766 -1.682
C -0.271 0.172 -0.787
Cl 2.241 0.928 -1.725
C 0.399 2.780 -3.510
C -0.038 -0.185 -2.885

Rotational constants (GHz): 0.213, 0.145, 0.099

CN(C)[C@@]1(Cl)C[C@@H](Cl)c2nnsc2O1, C7H9Cl2N3OS

23
CN(C)[C@@]1(Cl)C[C@@H](Cl)c2nnsc2O1
Cl 0.437 1.628 -1.097
H -2.727 0.243 -0.805
C 1.630 -1.491 -1.129
O -0.675 -0.766 -0.888
H -2.337 1.964 -0.609
C -1.094 1.639 1.764
N -1.354 0.645 0.731
N 2.393 -2.263 -1.948
C 0.311 -1.457 -1.488
C -0.234 0.238 0.001
H -2.039 1.862 2.252
H -0.687 2.566 1.346
C 0.937 -0.229 0.854
H -3.361 1.131 0.581
H 2.730 0.139 -0.314
H -0.416 1.253 2.518
S 0.087 -2.423 -2.863
C -2.508 1.020 -0.082
N 1.744 -2.833 -2.894
H 0.569 -1.060 1.458
H 1.260 0.569 1.513
Cl 3.205 -1.672 1.073
C 2.130 -0.701 0.025

Rotational constants (GHz): 0.672, 0.425, 0.309

CN(C)[C@@]1(Cl)C[C@H](Cl)c2nnsc2O1, C7H9Cl2N3OS

23
CN(C)[C@@]1(Cl)C[C@H](Cl)c2nnsc2O1
N -1.604 -2.939 -0.272
H 2.274 0.148 0.764
Cl 0.388 2.345 -1.495
C 0.846 -0.318 -1.327
Cl 1.201 -2.960 -1.762
H 2.113 1.917 0.796
N 0.281 0.842 0.766
H 1.736 0.948 2.233
C -0.541 1.823 1.469
H -0.227 2.847 1.242
H 1.909 -0.097 -1.310
O -1.348 0.584 -0.853
H -1.583 1.705 1.193
C 0.550 -1.679 -0.702
H 0.526 -0.326 -2.367
C -1.732 -0.688 -0.624
C 0.052 0.775 -0.624
H -0.437 1.648 2.537
C -0.925 -1.792 -0.540
H 1.052 -1.803 0.254
N -2.873 -2.792 -0.162
S -3.339 -1.162 -0.365
C 1.682 0.974 1.148

Rotational constants (GHz): 0.638, 0.431, 0.319